**Computed conformers (isolated molecules, atoms numbered as in the SMILES, hydrogens last, from a machine-learned potential, ±0.4 kJ/mol)**

**COC(C[N+](=O)[O-])(OC)c1ccc(Cl)cc1**

conformer	shape	relative energy (kJ/mol)
1	C1-O2-C3-C4 -57°; O2-C3-C4-N5 -60°; C3-C4-N5-O6 -93°; O2-C3-O8-C9 58°; O2-C3-C10-C11 17°	0.00
2	C1-O2-C3-C4 -59°; O2-C3-C4-N5 -165°; C3-C4-N5-O6 -80°; O2-C3-O8-C9 58°; O2-C3-C10-C11 23°	9.49
3	C1-O2-C3-C4 179°; O2-C3-C4-N5 18°; C3-C4-N5-O6 -96°; O2-C3-O8-C9 -56°; O2-C3-C10-C11 -134°	11.49

**COC(C[N+](=O)[O-])OC**

conformer	shape	relative energy (kJ/mol)
1	C1-O2-C3-C4 172°; O2-C3-C4-N5 179°; C3-C4-N5-O6 71°; O2-C3-O8-C9 -59°	0.00
2	C1-O2-C3-C4 178°; O2-C3-C4-N5 180°; C3-C4-N5-O6 40°; O2-C3-O8-C9 117°	3.01
3	C1-O2-C3-C4 -171°; O2-C3-C4-N5 67°; C3-C4-N5-O6 -126°; O2-C3-O8-C9 -151°	5.53
4	C1-O2-C3-C4 -66°; O2-C3-C4-N5 104°; C3-C4-N5-O6 -80°; O2-C3-O8-C9 63°	15.05
5	C1-O2-C3-C4 -72°; O2-C3-C4-N5 -49°; C3-C4-N5-O6 -90°; O2-C3-O8-C9 -63°	15.13

**COC(C[SiH3])(CCO)OC**

conformer	shape	relative energy (kJ/mol)
1	C1-O2-C3-C4 178°; O2-C3-C4-Si5 19°; O2-C3-C6-C7 178°; C3-C6-C7-O8 72°; C6-C7-O8-H23 -42°; hydrogen bond O8-H···O9 1.97 Å	0.00
2	C1-O2-C3-C4 178°; O2-C3-C4-Si5 167°; O2-C3-C6-C7 -96°; C3-C6-C7-O8 -74°; C6-C7-O8-H23 60°; hydrogen bond O8-H···O9 2.02 Å	4.64
3	C1-O2-C3-C4 -179°; O2-C3-C4-Si5 171°; O2-C3-C6-C7 54°; C3-C6-C7-O8 80°; C6-C7-O8-H23 180°	5.23
4	C1-O2-C3-C4 -179°; O2-C3-C4-Si5 67°; O2-C3-C6-C7 -173°; C3-C6-C7-O8 -175°; C6-C7-O8-H23 -68°	7.77
5	C1-O2-C3-C4 -57°; O2-C3-C4-Si5 100°; O2-C3-C6-C7 64°; C3-C6-C7-O8 179°; C6-C7-O8-H23 177°	9.95